**Isomers (calculated, gas phase, 298.15 K)**

C9H8BrNO (±2 kJ/mol)

| isomer | relative enthalpy (kJ/mol) |
| --- | --- |
| OCc1c[nH]c2cccc(Br)c12 | 0.0 |
| OCc1c[nH]c2cc(Br)ccc12 | 2.2 |
| OCc1ccc2c(Br)c[nH]c2c1 | 12.5 |
| NCc1cc2ccc(Br)cc2o1 | 28.6 |
| COc1ccc2c(Br)c[nH]c2c1 | 39.8 |
| COc1c[nH]c2cc(Br)ccc12 | 48.4 |
| NCc1ccc2cc(Br)oc2c1 | 52.1 |
| C#CNc1cccc(Br)c1OC | 244.5 |

C10H13NO2 (±2 kJ/mol)

| isomer | relative enthalpy (kJ/mol) |
| --- | --- |
| CCc1ccc(NC(C)=O)c(O)c1 | 0.0 |
| CCc1cccc(NC(=O)CO)c1 | 35.5 |
| C=CCCN(C=O)Cc1ccco1 | 194.8 |
| ON1CCO[C@@H](c2ccccc2)C1 | 260.4 |
| COC[N@@]1C[C@@H]1Oc1ccccc1 | 282.4 |
| C=C[C@@H](C#CC)C[C@H](C=C)[N+](=O)[O-] | 593.2 |

C9H12O2 (±2 kJ/mol)

| isomer | relative enthalpy (kJ/mol) |
| --- | --- |
| C#CC[C@@H](CCC=C)C(=O)O | 0.0 |
| C#CCOC(=O)CC1CCC1 | 67.8 |

C6H6F3N3O2 (±3 kJ/mol)

| isomer | relative enthalpy (kJ/mol) |
| --- | --- |
| CC(=O)Nc1cc(OC(F)(F)F)[nH]n1 | 0.0 |
| OCCc1nnncc1OC(F)(F)F | 194.2 |
| OCn1cc(/C(=N\O)C(F)(F)F)cn1 | 200.6 |

C3H6O2S (±1.2 kJ/mol)

| isomer | relative enthalpy (kJ/mol) |
| --- | --- |
| O=C(CO)CS | 0.0 |
| CC(=O)[S@@](C)=O | 55.5 |
| O=CCOCS | 64.6 |
| CS[C@@H]1COO1 | 333.6 |

C7H13ClO3S2 (±1 kJ/mol)

| isomer | relative enthalpy (kJ/mol) |
| --- | --- |
| CCS(=O)(=O)[C@@H]1C[C@@H](S)[C@@H](O)[C@H]1Cl | 0.0 |
| CCS(=O)(=O)[C@@H]1C[C@@H](S)[C@H](O)[C@H]1Cl | 2.9 |
| CCS(=O)(=O)[C@@H]1C[C@H](S)[C@@H](O)[C@H]1Cl | 4.5 |
| CCS(=O)(=O)[C@@H]1C[C@@H](S)[C@@H](O)[C@@H]1Cl | 17.1 |